Computed enthalpies of isomers (gas phase, 298.15 K)

C14H13N3O3 (±0.3 kcal/mol)

isomer	enthalpy above the lowest of these (kcal/mol)
COc1nc2cc(C#N)ncc2cc1/C=C/COCO	0.0
COc1nc2cc(C#N)ncc2cc1/C=C\COCO	1.5

C8H7NO2 (±0.5 kcal/mol)

isomer	enthalpy above the lowest of these (kcal/mol)
C=Cc1cc(C(=O)O)ccn1	10.4
NC(=O)c1ccccc1C=O	3.5
C=C/C=C(\C#N)C(=O)[C@@H]1CO1	73.3
O=C/C=C/C=N/c1ccco1	52.0
CC#Cc1cc(C(C)=O)on1	80.8
NC(=O)c1cccc(C=O)c1	0.0
C=Cc1ccc(C(=O)O)nc1	9.5
CC(=O)Cc1ccc(C#N)o1	32.7

C15H25BrN4O2 (±0.3 kcal/mol)

isomer	enthalpy above the lowest of these (kcal/mol)
CC(=O)[C@@]12C[C@H](C(N)=O)C[C@@]3(Br)NCC[C@@H]3C[C@@H]1N[C@@H](N)C2	2.4
CC(=O)[C@@]12C[C@@H](C(N)=O)C[C@]3(Br)NCC[C@H]3C[C@@H]1N[C@@H](N)C2	3.8
CC(=O)[C@@]12C[C@H](C(N)=O)C[C@@]3(Br)NCC[C@H]3C[C@H]1N[C@H](N)C2	0.0
CC(=O)[C@@]12C[C@@H](C(N)=O)C[C@]3(Br)NCC[C@@H]3C[C@@H]1N[C@@H](N)C2	4.3

C11H9ClN4O (±0.7 kcal/mol)

isomer	enthalpy above the lowest of these (kcal/mol)
Nc1ncc(NC(=O)c2ccccc2)c(Cl)n1	0.0
O=C(Nc1cccc(Cl)c1)Nc1cnccn1	5.3
O/N=C\[C@@H](c1cnncn1)c1ccccc1Cl	87.2

C14H16FN3O4 (±0.3 kcal/mol)

isomer	enthalpy above the lowest of these (kcal/mol)
O=C(c1nnn(C(=O)OC2CC2)c1F)[C@@H]1C[C@H]2CCC[C@H]2O1	0.7
O=C(c1nnn(C(=O)OC2CC2)c1F)[C@@H]1C[C@H]2CCC[C@@H]2O1	12.0
O=C(c1nnn(C(=O)OC2CC2)c1F)[C@@H]1C[C@@H]2CCC[C@@H]2O1	0.0
O=C(c1nnn(C(=O)OC2CC2)c1F)[C@@H]1C[C@@H]2CCC[C@H]2O1	11.2

C4H7ClO3 (±0.4 kcal/mol)

isomer	enthalpy above the lowest of these (kcal/mol)
O=C(O)C[C@@H](O)CCl	0.0
C[C@@H](CCl)C(=O)OO	60.7
COC(=O)C[C@@H](O)Cl	7.2
O=CC(O)(O)CCCl	17.2

C8H14N4O2 (±0.2 kcal/mol)

isomer	enthalpy above the lowest of these (kcal/mol)
CC(C)(C)c1n[nH]c(/C(N)=N\O)c1O	3.0
CC(C)(C)c1n[nH]c(/C(N)=N/O)c1O	0.0

C11H11NO4 (±0.3 kcal/mol)

isomer	enthalpy above the lowest of these (kcal/mol)
O=C1O[C@@H]([N+](=O)[O-])C[C@@H]1Cc1ccccc1	0.0
O=C1O[C@@H]([N+](=O)[O-])C[C@H]1Cc1ccccc1	1.2